**Geometry and vibrations, calculated (gas phase, Å, at the energy minimum)**

**O=C[C@H](COc1ccccc1)c1ccccc1, C15H14O2**

31
C15H14O2
C -2.461 -3.183 -2.502
H -1.364 0.747 0.382
H 4.236 -0.180 1.481
C 2.489 0.828 0.755
C 2.776 0.092 3.032
H 1.135 0.504 4.355
C 0.746 1.206 2.367
C 0.365 1.973 -0.000
H 1.003 2.211 -0.859
C -0.322 -2.142 -2.100
H -0.564 -4.055 -3.016
C -0.759 1.068 -0.469
C -0.964 -1.039 -1.534
C 1.226 1.328 1.062
H -0.235 1.589 2.619
H -3.042 -4.013 -2.877
H -1.407 1.597 -1.171
O -0.145 -0.044 -1.093
C -1.069 -3.205 -2.579
H 2.860 0.909 -0.257
H 0.758 -2.142 -2.150
C 1.517 0.592 3.348
C 3.260 0.211 1.734
C -2.352 -1.005 -1.451
C -3.091 -2.084 -1.939
H -2.866 -0.159 -1.021
O -1.352 3.548 0.599
H -4.169 -2.052 -1.874
H 3.375 -0.387 3.793
H 0.590 4.005 0.848
C -0.177 3.284 0.518

Frequencies (harmonic, cm-1): 25, 29, 38, 68, 83, 92, 167, 205, 222, 231, 243, 342, 387, 410, 420, 445, 516, 536, 568, 603, 622, 626, 702, 705, 711, 764, 770, 776, 833, 839, 860, 898, 906, 930, 978, 989, 996, 1008, 1014, 1015, 1030, 1044, 1045, 1053, 1092, 1106, 1108, 1149, 1170, 1174, 1195, 1203, 1216, 1248, 1282, 1288, 1322, 1332, 1343, 1360, 1370, 1412, 1428, 1489, 1492, 1515, 1533, 1536, 1634, 1638, 1652, 1653, 1771, 2942, 3025, 3033, 3079, 3166, 3179, 3184, 3189, 3191, 3199, 3204, 3209, 3212, 3219
Zero-point energy: 157.9 kcal/mol
Entropy at 298.15 K (vibrations below 60 cm^-1 counted as 60): 512.8 J/(mol K)
Rotational constants (GHz): 0.731, 0.272, 0.223

**O=C[C@H](COc1ccccc1)c1ccco1, C13H12O3**

28
C13H12O3
C 3.615 -1.588 0.844
H -1.045 -1.647 -0.930
C -1.470 1.764 -0.728
C 2.688 -0.812 0.169
H 4.659 -1.309 0.818
H -2.193 3.514 1.826
H -0.119 -2.576 0.927
H -1.121 0.446 -2.305
C -3.038 0.046 -1.515
O 0.503 -0.339 -0.499
H -1.264 -0.668 0.530
C 3.211 -2.719 1.552
H -0.475 3.098 -2.119
H 1.539 -3.935 2.116
O -3.539 -0.986 -1.146
C -1.195 3.898 -0.134
C -0.873 -0.664 -0.489
H 2.983 0.068 -0.383
C -1.577 0.400 -1.311
H -0.924 4.938 -0.128
H -3.632 0.816 -2.036
H 3.935 -3.322 2.078
C 1.338 -1.163 0.195
C 0.920 -2.290 0.897
O -2.008 1.923 0.516
C -1.825 3.228 0.858
C -0.964 2.939 -1.174
C 1.867 -3.060 1.572

Frequencies (harmonic, cm-1): 25, 35, 39, 65, 84, 94, 166, 210, 218, 238, 244, 378, 419, 444, 449, 515, 596, 609, 622, 644, 696, 703, 721, 752, 765, 823, 832, 837, 881, 882, 900, 900, 939, 978, 996, 1013, 1014, 1036, 1045, 1050, 1094, 1103, 1109, 1150, 1170, 1183, 1195, 1220, 1259, 1271, 1282, 1290, 1331, 1337, 1360, 1409, 1419, 1432, 1492, 1519, 1536, 1549, 1638, 1646, 1654, 1780, 2944, 3037, 3047, 3091, 3185, 3192, 3206, 3213, 3221, 3260, 3270, 3294
Zero-point energy: 139.0 kcal/mol
Entropy at 298.15 K (vibrations below 60 cm^-1 counted as 60): 501.4 J/(mol K)
Rotational constants (GHz): 0.909, 0.293, 0.246